Enthalpies of isomers, computed (gas phase, 298.15 K)

C12H17NO2 (±1 kJ/mol):

isomer,relative enthalpy (kJ/mol)
CC(=O)[C@H](C[C@H]1CCCO1)n1cccc1,0.0
CC(=O)[C@H](C[C@@H]1CCCO1)n1cccc1,4.2

C9H14O (±0.8 kJ/mol):

isomer,relative enthalpy (kJ/mol)
C=C(C)/C=C/C=C/CCO,0.0
C=C(C)/C=C/C=C\CCO,3.0
C=C(C)/C=C\C=C\CCO,17.5
C=C(C)/C=C\C=C/CCO,23.3

C4H14BO2PSi (±1.7 kJ/mol):

isomer,relative enthalpy (kJ/mol)
C[Si](C)(C)[P@H]CB(O)O,0.0
C[Si](C)(C)C[P@H]B(O)O,19.6

C11H10N2O4 (±1.1 kJ/mol):

isomer,relative enthalpy (kJ/mol)
COC(=O)[C@H]1C(=O)NC(=O)[C@@H]1c1ccncc1,0.0
COC(=O)[C@H]1C(=O)NC(=O)[C@H]1c1ccncc1,5.2

C7H10O4 (±2 kJ/mol):

isomer,relative enthalpy (kJ/mol)
O=C(O)[C@H]1CC[C@H](CO)C1=O,0.0
O=C(O)C(CC1CC1)C(=O)O,21.5
CC(=O)[C@H](C[C@@H]1CO1)C(=O)O,112.8
COCC(=O)CC(=O)[C@H]1CO1,252.1

C6H8BrFO (±0.8 kJ/mol):

isomer,relative enthalpy (kJ/mol)
O=C1CC[C@H](Br)C[C@H]1F,0.0
O=C1CC[C@H](Br)C[C@@H]1F,4.0

C11H16N4OS (±1.1 kJ/mol):

isomer,relative enthalpy (kJ/mol)
O=C(N[C@H]1CS[C@@H]2CCCC[C@@H]21)n1cncn1,0.0
O=C(N[C@H]1CS[C@@H]2CCCC[C@H]21)n1cncn1,0.1
O=C(N[C@H]1CS[C@H]2CCCC[C@H]12)n1cncn1,2.3
O=C(N[C@H]1CS[C@H]2CCCC[C@@H]12)n1cncn1,4.2

C8H11O6P (±3 kJ/mol):

isomer,relative enthalpy (kJ/mol)
O=P(O)(O)OC[C@H](O)Oc1ccccc1,0.0
O=P(O)(O)O[C@H](CO)Oc1ccccc1,13.5
COP(=O)(OC)Oc1ccc(C(C)=O)o1,151.0